Calculated molecules in contact (gas phase, best geometry found, against the relaxed molecules far apart, ±0.1 kcal/mol):

{"pair": "C#C (acetylene) with C=O (formaldehyde)", "energy_gained_on_contact_kcal_per_mol": 3.2, "closest_contact": "H···O 2.25 Å"}
{"pair": "BCCF with Nc1ccccc1 (aniline)", "energy_gained_on_contact_kcal_per_mol": 6.9, "closest_contact": "H···C 2.62 Å"}
{"pair": "C=C=CCC with OC=O", "energy_gained_on_contact_kcal_per_mol": 5.4, "closest_contact": "C···H 2.34 Å"}